**Computed heats of reaction (isolated molecules, 298.15 K, ±0.6 kcal/mol)**

| reaction | heat of reaction (kcal/mol) | ΔG (kcal/mol) |
| --- | --- | --- |
| N#Cc1cnccc1S + ClCl (chlorine) = N#Cc1cnc(Cl)cc1S + Cl (hydrogen chloride) | -29.7 | -29.3 |